Proton affinities of COCCC(N=O)c1ccc(C(F)(F)F)cc1, calculated (isolated molecules, 298.15 K, from a machine-learned potential, ±0.6 kcal/mol):

| ion formed | atom | proton affinity (kcal/mol) |
| --- | --- | --- |
| C[OH+]CCC(N=O)c1ccc(C(F)(F)F)cc1 | O | 197.9 |